Calculated conformers (isolated molecules, atoms numbered as in the SMILES, hydrogens last, ±0.004 eV)

NC[C@H]1CC[C@@H]1C(N)=O

conformer,shape,ΔE (eV)
1,H10-N1-C2-C3 -73°; N1-C2-C3-C4 -176°; C5-C6-C7-N8 -165°; C6-C7-N8-H20 11°; hydrogen bond N8-H···N1 2.10 Å,0.000
2,H10-N1-C2-C3 -156°; N1-C2-C3-C4 -165°; C5-C6-C7-N8 -146°; C6-C7-N8-H20 179°; hydrogen bond N8-H···N1 2.12 Å,0.067
3,H10-N1-C2-C3 171°; N1-C2-C3-C4 176°; C5-C6-C7-N8 15°; C6-C7-N8-H20 1°; hydrogen bond N1-H···O9 2.18 Å,0.131
4,H10-N1-C2-C3 71°; N1-C2-C3-C4 -55°; C5-C6-C7-N8 146°; C6-C7-N8-H20 176°,0.143
5,H10-N1-C2-C3 -58°; N1-C2-C3-C4 67°; C5-C6-C7-N8 129°; C6-C7-N8-H20 -179°,0.165

O=C(Nc1ccc(C(F)(F)C(=O)O)cc1)c1ccccc1

conformer,shape,ΔE (eV)
1,O1-C2-N3-C4 1°; C2-N3-C4-C5 -170°; C6-C7-C8-F9 -154°; C7-C8-C11-O12 -94°; C8-C11-O13-H25 -176°,0.000
2,O1-C2-N3-C4 1°; C2-N3-C4-C5 -176°; C6-C7-C8-F9 154°; C7-C8-C11-O12 94°; C8-C11-O13-H25 176°,0.001
3,O1-C2-N3-C4 1°; C2-N3-C4-C5 6°; C6-C7-C8-F9 -161°; C7-C8-C11-O12 -95°; C8-C11-O13-H25 -176°,0.008

CN(C)c1ccccc1C(=O)Nc1ccccc1

conformer,shape,ΔE (eV)
1,C1-N2-C4-C5 107°; C8-C9-C10-O11 -22°; C9-C10-N12-C13 -180°; C10-N12-C13-C14 4°,0.000
2,C1-N2-C4-C5 -18°; C8-C9-C10-O11 -25°; C9-C10-N12-C13 180°; C10-N12-C13-C14 0°,0.003
3,C1-N2-C4-C5 -57°; C8-C9-C10-O11 -2°; C9-C10-N12-C13 -179°; C10-N12-C13-C14 179°,0.037

CC(C)O[C@H](F)C[C@]1(Br)N[C@H](B(O)O)[C@H](N(C)C)[C@H]1Cl

conformer,shape,ΔE (eV)
1,C1-C2-O4-C5 -82°; C2-O4-C5-F6 -76°; O4-C5-C7-C8 175°; C5-C7-C8-Br9 61°; N10-C11-B12-O13 141°,0.000
2,C1-C2-O4-C5 154°; C2-O4-C5-F6 -77°; O4-C5-C7-C8 -84°; C5-C7-C8-Br9 73°; N10-C11-B12-O13 -20°; hydrogen bond O13-H···N10 2.22 Å,0.014
3,C1-C2-O4-C5 -164°; C2-O4-C5-F6 -85°; O4-C5-C7-C8 174°; C5-C7-C8-Br9 59°; N10-C11-B12-O13 164°,0.041
4,C1-C2-O4-C5 98°; C2-O4-C5-F6 -64°; O4-C5-C7-C8 35°; C5-C7-C8-Br9 61°; N10-C11-B12-O13 -30°; hydrogen bond N10-H···O4 2.15 Å,0.225

CC(C)O[C@H](F)C[C@]1(Br)N[C@H](B(O)O)[C@@H](N(C)C)[C@H]1Cl

conformer,shape,ΔE (eV)
1,C1-C2-O4-C5 -161°; C2-O4-C5-F6 -80°; O4-C5-C7-C8 -81°; C5-C7-C8-Br9 -70°; N10-C11-B12-O13 -157°; hydrogen bond O13-H···N16 2.06 Å,0.000
2,C1-C2-O4-C5 -75°; C2-O4-C5-F6 -62°; O4-C5-C7-C8 -81°; C5-C7-C8-Br9 -68°; N10-C11-B12-O13 7°; hydrogen bond O14-H···N16 2.14 Å,0.256
3,C1-C2-O4-C5 83°; C2-O4-C5-F6 -77°; O4-C5-C7-C8 48°; C5-C7-C8-Br9 163°; N10-C11-B12-O13 -25°; hydrogen bond O13-H···N10 2.25 Å,0.300
4,C1-C2-O4-C5 -84°; C2-O4-C5-F6 -76°; O4-C5-C7-C8 175°; C5-C7-C8-Br9 59°; N10-C11-B12-O13 59°,0.307
5,C1-C2-O4-C5 88°; C2-O4-C5-F6 -78°; O4-C5-C7-C8 175°; C5-C7-C8-Br9 58°; N10-C11-B12-O13 53°,0.341

CC(C)O[C@H](F)C[C@]1(Br)N[C@H](B(O)O)[C@@H](N(C)C)[C@@H]1Cl

conformer,shape,ΔE (eV)
1,C1-C2-O4-C5 154°; C2-O4-C5-F6 -76°; O4-C5-C7-C8 175°; C5-C7-C8-Br9 61°; N10-C11-B12-O13 -157°; hydrogen bond O13-H···N16 2.08 Å,0.000
2,C1-C2-O4-C5 -152°; C2-O4-C5-F6 -77°; O4-C5-C7-C8 -137°; C5-C7-C8-Br9 -58°; N10-C11-B12-O13 26°; hydrogen bond O14-H···N16 2.07 Å,0.194
3,C1-C2-O4-C5 161°; C2-O4-C5-F6 -66°; O4-C5-C7-C8 -67°; C5-C7-C8-Br9 -177°; N10-C11-B12-O13 17°; hydrogen bond N10-H···O4 2.22 Å; hydrogen bond O14-H···N16 2.00 Å,0.233
4,C1-C2-O4-C5 155°; C2-O4-C5-F6 -76°; O4-C5-C7-C8 174°; C5-C7-C8-Br9 59°; N10-C11-B12-O13 -25°; hydrogen bond O13-H···N10 2.29 Å,0.302
5,C1-C2-O4-C5 96°; C2-O4-C5-F6 -70°; O4-C5-C7-C8 -144°; C5-C7-C8-Br9 -64°; N10-C11-B12-O13 143°,0.732